# Conformers (calculated, isolated molecules, atoms numbered as in the SMILES, hydrogens last, ±0.4 kJ/mol)

## C#C[C@@H]1CC[C@@H]1NN

conformer: shape, energy above the lowest (kJ/mol)
1: C5-C6-N7-N8 -173°; C6-N7-N8-H17 -157°, 0.0
2: C5-C6-N7-N8 178°; C6-N7-N8-H17 82°, 7.0
3: C5-C6-N7-N8 -49°; C6-N7-N8-H17 -89°, 7.5
4: C5-C6-N7-N8 60°; C6-N7-N8-H17 85°, 8.2
5: C5-C6-N7-N8 65°; C6-N7-N8-H17 -87°, 9.8

## C#C[C@@H]1CC[C@H]1NN

1: C5-C6-N7-N8 170°; C6-N7-N8-H17 -29°, 0.0
2: C5-C6-N7-N8 -179°; C6-N7-N8-H17 -85°, 1.8
3: C5-C6-N7-N8 43°; C6-N7-N8-H17 -92°, 5.0
4: C5-C6-N7-N8 178°; C6-N7-N8-H17 160°, 6.0
5: C5-C6-N7-N8 -71°; C6-N7-N8-H17 86°, 8.6

## C#C[C@@H]1CC[C@@]2(C(=O)CN)SCC[C@@H](N(C)C)C[C@@H]12

1: C5-C6-C7-O8 -145°; C6-C7-C9-N10 158°; C7-C9-N10-H28 42°; C13-C14-N15-C16 72°, 0.0
2: C5-C6-C7-O8 -148°; C6-C7-C9-N10 162°; C7-C9-N10-H28 44°; C13-C14-N15-C16 57°, 2.3
3: C5-C6-C7-O8 -147°; C6-C7-C9-N10 162°; C7-C9-N10-H28 45°; C13-C14-N15-C16 -40°, 7.6
4: C5-C6-C7-O8 -136°; C6-C7-C9-N10 -156°; C7-C9-N10-H28 -156°; C13-C14-N15-C16 56°, 13.2
5: C5-C6-C7-O8 -131°; C6-C7-C9-N10 149°; C7-C9-N10-H28 44°; C13-C14-N15-C16 -177°, 13.6

## C#C[C@@H]1CC[C@]2(C(=O)CN)SCC[C@@H](N(C)C)C[C@@H]12

1: C5-C6-C7-O8 96°; C6-C7-C9-N10 155°; C7-C9-N10-H28 36°; C13-C14-N15-C16 -163°, 0.0
2: C5-C6-C7-O8 108°; C6-C7-C9-N10 145°; C7-C9-N10-H28 162°; C13-C14-N15-C16 80°, 2.3
3: C5-C6-C7-O8 105°; C6-C7-C9-N10 158°; C7-C9-N10-H28 -70°; C13-C14-N15-C16 -155°, 2.4
4: C5-C6-C7-O8 108°; C6-C7-C9-N10 145°; C7-C9-N10-H28 44°; C13-C14-N15-C16 -61°, 6.5

## C#C[C@@H]1CC[C@@]2(C(=O)OC)C[C@@]2(C(N)=O)[C@@H]1C(C)=O

1: C5-C6-C7-O8 -27°; C6-C7-O9-C10 172°; C11-C12-C13-N14 -128°; C12-C13-N14-H31 -170°; C12-C16-C17-C18 130°; hydrogen bond N14-H···O19 2.21 Å, 0.0
2: C5-C6-C7-O8 153°; C6-C7-O9-C10 180°; C11-C12-C13-N14 -22°; C12-C13-N14-H31 -23°; C12-C16-C17-C18 135°; hydrogen bond N14-H···O8 1.91 Å, 0.4
3: C5-C6-C7-O8 141°; C6-C7-O9-C10 -178°; C11-C12-C13-N14 -124°; C12-C13-N14-H31 -19°; C12-C16-C17-C18 130°; hydrogen bond N14-H···O19 2.27 Å, 4.6
4: C5-C6-C7-O8 105°; C6-C7-O9-C10 -180°; C11-C12-C13-N14 -173°; C12-C13-N14-H31 22°; C12-C16-C17-C18 51°, 6.3

## C#C[C@@H]1CC[C@@]2(C(=O)OC)C[C@@]2(C(N)=O)[C@H]1C(C)=O

1: C5-C6-C7-O8 -22°; C6-C7-O9-C10 173°; C11-C12-C13-N14 -139°; C12-C13-N14-H31 -4°; C12-C16-C17-C18 -61°, 0.0
2: C5-C6-C7-O8 156°; C6-C7-O9-C10 -178°; C11-C12-C13-N14 -140°; C12-C13-N14-H31 -173°; C12-C16-C17-C18 -61°, 4.5
3: C5-C6-C7-O8 162°; C6-C7-O9-C10 -175°; C11-C12-C13-N14 44°; C12-C13-N14-H31 -20°; C12-C16-C17-C18 -110°, 6.9
4: C5-C6-C7-O8 -17°; C6-C7-O9-C10 169°; C11-C12-C13-N14 53°; C12-C13-N14-H31 178°; C12-C16-C17-C18 -123°, 7.2